**Geometry (computed, isolated molecules, Å, at the energy minimum)**

FC(F)(F)O[C@]12NCC[C@]1(/N=C/[C@@H]1CCNC[C@@H]1Br)OCN2, C12H18BrF3N4O2:

40
FC(F)(F)O[C@]12NCC[C@]1(/N=C/[C@@H]1CCNC[C@@H]1Br)OCN2 C12H18BrF3N4O2
H -3.8927 -1.5987 -2.5656
C -3.5588 -1.7516 -1.5411
O 3.0779 2.2366 0.2821
H -3.3352 -4.4901 0.3550
F 2.8192 4.0204 -1.0304
N 0.0172 0.1277 0.6925
H 1.8261 2.0952 -1.9848
O 2.3131 -0.2552 0.0925
H 0.5867 -1.6725 -0.1507
H 1.3944 3.1769 2.6791
C 1.6134 1.0431 2.2054
C 3.4265 3.4814 0.0598
H -2.0817 -0.1513 -1.5814
H -4.2070 -1.1580 -0.8877
C 1.4035 0.5643 0.7786
Br -0.9814 -2.0372 -2.7277
C -1.7905 -2.9752 0.4037
N 1.4722 1.4378 -1.3057
C -2.1438 -1.2149 -1.3638
H -1.5176 -3.1296 1.4494
H -3.2158 -3.7186 -1.8534
F 4.7373 3.5710 -0.1380
C -1.6218 -1.5013 0.0435
H 0.8258 3.7308 0.4847
H -3.8926 -2.9043 0.8619
H 3.2862 0.3250 -1.6106
C -0.2128 -1.0183 0.2007
N -3.7195 -3.1482 -1.1846
C -3.2310 -3.4233 0.1625
F 3.1289 4.3211 1.0753
H 1.1732 0.3710 2.9357
H 2.6693 1.1857 2.4078
N 0.7204 2.7522 0.6953
C 1.5490 1.8724 0.0227
H -0.1475 2.3034 2.5625
H -1.1116 -3.5783 -0.2039
C 2.2592 0.1760 -1.2799
H -2.2468 -0.8915 0.7043
H 1.7584 -0.5763 -1.8882
C 0.8500 2.4022 2.1425

Rotational constants (GHz): 0.557, 0.112, 0.103

FC(F)(F)O[C@]12NCC[C@@]1(/N=C/[C@H]1CCNC[C@H]1Br)OCN2, C12H18BrF3N4O2:

40
FC(F)(F)O[C@]12NCC[C@@]1(/N=C/[C@H]1CCNC[C@H]1Br)OCN2 C12H18BrF3N4O2
F -2.8657 -1.4525 1.2535
H -2.1205 2.5069 1.8737
H 0.0076 -1.6650 -1.5097
H 2.2377 1.1749 -4.8453
N 0.9099 -0.4071 2.6157
H -0.9561 -0.6373 4.2744
H -0.6209 0.4426 -2.4733
H 2.8040 -0.8926 -3.8990
C 0.2718 0.8720 -0.6129
C -0.7519 0.8836 1.4718
H 2.2241 1.2212 2.5155
C 1.1919 0.9947 2.7715
H 0.9890 2.2542 -2.9409
C 0.3807 0.3989 -2.0321
F -2.1217 -2.9546 2.5952
H 0.5452 0.7108 -4.8050
C -2.0307 1.0001 3.4624
N -0.7636 0.5965 0.0657
C 0.9521 -1.5850 -3.4754
H 1.4115 -0.7855 1.8172
H -2.8870 0.9554 1.4703
C 1.4951 0.6239 -4.2699
H 1.1265 1.3940 -0.1793
Br 2.4102 -1.3935 -1.0247
H -1.4715 1.7270 4.0582
C -0.5023 -0.4256 2.3015
C 1.3474 1.2250 -2.8738
F -1.7668 -3.1350 0.4869
H -0.0293 -1.5571 -3.9608
N 1.8671 -0.7870 -4.2694
N -1.3632 -0.3031 3.4155
H 2.3228 1.2511 -2.3817
C -1.8377 -2.2651 1.4910
C 0.7501 -1.0839 -2.0518
C -2.0645 1.4287 1.9987
H -3.0272 0.8984 3.8875
H 0.9866 1.3104 3.7954
O -0.6521 -1.6422 1.5544
H 1.2864 -2.6205 -3.4663
O 0.3148 1.7225 1.8953

Rotational constants (GHz): 0.391, 0.162, 0.148

OCCCOCOCCCl, C6H13ClO3:

23
OCCCOCOCCCl C6H13ClO3
Cl 0.3541 -1.0047 -3.4255
H -1.3667 1.2722 2.4491
H -2.0595 1.3118 0.0379
H -1.1051 2.7698 -0.1930
H -0.5412 -2.0162 -0.9196
C 0.7802 -2.4925 -2.5368
C -1.1763 1.8480 0.3909
H 1.8381 -2.6706 -2.7043
H 0.1961 -3.2985 -2.9709
H 0.8123 -1.8777 1.4199
H 1.8817 -0.4562 1.1546
H 0.1989 0.8529 -0.9436
H -0.2812 3.8102 1.9449
O -0.2682 2.9528 2.3737
C 0.0533 1.0105 0.1261
O 1.4026 -1.4429 -0.5068
H -2.2986 2.7072 2.0168
H 0.6016 -3.3404 -0.5950
C -1.3507 2.1861 1.8608
C 0.4847 -2.3577 -1.0685
O -0.1267 -0.2436 0.7801
C 1.0272 -1.0209 0.7769
H 0.9433 1.5006 0.5322

Rotational constants (GHz): 2.063, 0.455, 0.398

C=C(CO/C=C/CCO)C(C)=O, C9H14O3:

26
C=C(CO/C=C/CCO)C(C)=O C9H14O3
H 4.3812 2.9746 -0.3628
O 2.6544 3.2838 0.6192
H 4.0272 0.5870 -0.8349
H 2.9439 2.7554 -1.3645
H -0.0448 -1.1964 -0.7940
H 3.8469 0.9108 0.8882
H 1.8040 2.8470 0.7211
C 3.3703 2.5718 -0.3725
H -4.7683 -1.3194 -0.1309
C -4.1706 -1.9148 -0.8195
H -3.2938 -1.9265 1.6219
H -4.1103 -2.9260 -0.4193
C 1.3980 0.0855 0.9925
O 0.1536 -0.4377 1.1171
C 3.3933 1.0744 -0.0907
C -1.9236 -1.1561 0.2183
O -2.3730 -0.9882 -2.0691
C 2.0141 0.4879 -0.1234
C -0.5815 -0.5626 -0.0829
H 1.5191 0.4296 -1.0842
H -1.6614 -1.3676 2.2939
H -0.7065 0.4149 -0.5570
H 1.8844 0.1387 1.9575
C -2.3160 -1.5034 1.4470
H -4.6481 -1.9361 -1.7936
C -2.7925 -1.3266 -0.9773

Rotational constants (GHz): 2.136, 0.324, 0.304